Reaction enthalpies from bond strengths, calculated (isolated molecules, 298.15 K, bond dissociation enthalpies in kJ/mol, from a machine-learned potential, ±2 kJ/mol)

CCC(=O)OC + hydrogen sulfide, S -> COC(=O)CS + methane, C: ΔH 16.0 kJ/mol
  broken: C-C in CCC(=O)OC 362.2, S-H in hydrogen sulfide, S 380.5
  formed: C-S in COC(=O)CS 288.7, C-H in methane, C 438.0

NCc1ccc2ccc(CO)cc2n1 + hydrogen chloride, Cl -> NCl + Cc1ccc2ccc(CO)cc2n1: ΔH 107.4 kJ/mol
  broken: N-C in NCc1ccc2ccc(CO)cc2n1 312.3, Cl-H in hydrogen chloride, Cl 431.1
  formed: N-Cl in NCl 256.4, C-H in Cc1ccc2ccc(CO)cc2n1 379.6

O=C(CB(O)O)N=CC(F)F + methane, C -> CC(=O)CB(O)O + N=CC(F)F: ΔH 23.3 kJ/mol
  broken: C-N in O=C(CB(O)O)N=CC(F)F 325.7, C-H in methane, C 438.0
  formed: C-C in CC(=O)CB(O)O 360.5, N-H in N=CC(F)F 379.9